Bonds broken and formed (calculated, gas phase, 298.15 K, bond dissociation enthalpies in kcal/mol, ±0.5 kcal/mol):

CSc1cncs1 + methane, C → ethane, CC + Sc1cncs1: ΔH 2.1 kcal/mol
  broken: C-S in CSc1cncs1 63.3, C-H in methane, C 104.7
  formed: C-C in ethane, CC 90.0, S-H in Sc1cncs1 75.9

O=C(O)C(CO)CO + chloromethane, CCl → CC(CO)CO + O=C(O)Cl: ΔH 4.4 kcal/mol
  broken: C-C in O=C(O)C(CO)CO 95.4, C-Cl in chloromethane, CCl 83.6
  formed: C-C in CC(CO)CO 90.5, C-Cl in O=C(O)Cl 84.1

C=CC1CCSCS1 + chloromethane, CCl → propene, C=CC + ClC1CCSCS1: ΔH -1.5 kcal/mol
  broken: C-C in C=CC1CCSCS1 93.8, C-Cl in chloromethane, CCl 83.6
  formed: C-C in propene, C=CC 101.1, C-Cl in ClC1CCSCS1 77.8

NC1CN1C=O + methane, C → CN1CC1N + formaldehyde, C=O: ΔH 23.1 kcal/mol
  broken: N-C in NC1CN1C=O 85.8, C-H in methane, C 104.7
  formed: N-C in CN1CC1N 79.3, C-H in formaldehyde, C=O 88.1